Conformers (calculated, gas phase, atoms numbered as in the SMILES, hydrogens last, ±0.004 eV):

**CC[C@H]1C=C(N(C)C)C1**

| conformer | shape | energy above the lowest (eV) |
| --- | --- | --- |
| 1 | C1-C2-C3-C4 69°; C4-C5-N6-C7 -149° | 0.000 |
| 2 | C1-C2-C3-C4 -44°; C4-C5-N6-C7 13° | 0.033 |
| 3 | C1-C2-C3-C4 -44°; C4-C5-N6-C7 -12° | 0.042 |

**CC[C@H]1C=C(S(C)(=O)=O)C1**

| conformer | shape | energy above the lowest (eV) |
| --- | --- | --- |
| 1 | C1-C2-C3-C4 -172°; C4-C5-S6-C7 -115° | 0.000 |
| 2 | C1-C2-C3-C4 -172°; C4-C5-S6-C7 115° | 0.000 |
| 3 | C1-C2-C3-C4 70°; C4-C5-S6-C7 -116° | 0.004 |
| 4 | C1-C2-C3-C4 -43°; C4-C5-S6-C7 -114° | 0.035 |
| 5 | C1-C2-C3-C4 71°; C4-C5-S6-C7 0° | 0.044 |

**CN(C)C1=C[C@H](Br)C1**

| conformer | shape | energy above the lowest (eV) |
| --- | --- | --- |
| 1 | C1-N2-C4-C5 154° | 0.000 |
| 2 | C1-N2-C4-C5 -12° | 0.010 |